Computed electron affinities of radicals (isolated molecules, 298.15 K, machine-learned potential, ±0.5 kcal/mol):

radical: anion | electron affinity (kcal/mol)
- [C]#CC1CCN(Br)CC1: [C-]#CC1CCN(Br)CC1 | 73.8
- [C]#CC1CCN(C#C)CC1: [C-]#CC1CCN(C#C)CC1 | 71.6
- [C]#CN1CCC(C#C)CC1: [C-]#CN1CCC(C#C)CC1 | 47.4
- [C]#CC1CCN(C(C)C)CC1: [C-]#CC1CCN(C(C)C)CC1 | 68.8
- [C]#CC1CCN(C(F)(F)F)CC1: [C-]#CC1CCN(C(F)(F)F)CC1 | 74.7
- [C]#CC1CCN(C(N)=O)CC1: [C-]#CC1CCN(C(N)=O)CC1 | 73.9
- C#CC1CCN(C([NH])=O)CC1: C#CC1CCN(C([NH-])=O)CC1 | 63.1
- [C]#CC1CCN(C2CC2)CC1: [C-]#CC1CCN(C2CC2)CC1 | 67.7
- [C]#CC1CCN(C=C)CC1: [C-]#CC1CCN(C=C)CC1 | 71.5
- [C]#CC1CCN(C=O)CC1: [C-]#CC1CCN(C=O)CC1 | 76.4
- [C]#CC1CCN(CC)CC1: [C-]#CC1CCN(CC)CC1 | 68.7
- [C]#CC1CCN(CN)CC1: [C-]#CC1CCN(CN)CC1 | 68.9
- C#CC1CCN(C[NH])CC1: C#CC1CCN(C[NH-])CC1 | 27.3